# Computed proton affinities of NC(=O)C(O)C(O)C=O (isolated molecules, 298.15 K, ±0.5 kcal/mol)

ion formed	atom	proton affinity (kcal/mol)
NC(=[OH+])C(O)C(O)C=O	O	207.3